Acidities, computed (gas phase, 298.15 K, machine-learned potential, ±1.9 kJ/mol):

NCOC(=O)CCl:

ion formed,atom,deprotonation enthalpy (kJ/mol)
NCOC(=O)[CH-]Cl,C,1509

CSc1csc(CO)n1:

ion formed,atom,deprotonation enthalpy (kJ/mol)
CSc1csc(C[O-])n1,O,1501